Distorted molecules: calculated positions (Å) and forces (eV/Å, ±0.009); atoms in the order of the SMILES, hydrogens last

C=CC[C@H](C=C)C[C@H](C=C)CCl

Energy above the relaxed shape: 1.851 eV

29
positions, forces
C 1.006 4.133 -0.411 0.009 0.032 0.015
C 1.409 2.959 0.074 -0.020 0.001 -0.018
C 1.260 1.660 -0.651 0.014 -0.039 -0.006
C 0.346 0.661 0.080 -0.058 0.040 0.007
C 0.927 0.271 1.405 -0.009 -0.021 0.010
C 0.393 0.560 2.590 -0.001 0.019 -0.003
C 0.130 -0.567 -0.809 -0.218 0.154 0.078
C -0.771 -1.652 -0.213 1.539 -1.778 -1.818
C -0.929 -2.788 -1.177 1.222 -0.708 -0.447
C -0.502 -4.028 -0.944 -0.047 -0.109 -0.133
C -2.157 -1.336 0.001 0.285 7.101 5.354
Cl -3.017 -0.302 -1.087 -0.473 -0.153 -1.284
H 1.123 5.046 0.155 -0.001 -0.017 -0.009
H 0.550 4.210 -1.389 -0.004 -0.007 -0.010
H 1.854 2.919 1.061 0.008 -0.004 0.016
H 2.242 1.192 -0.783 -0.004 0.008 -0.002
H 0.855 1.842 -1.649 0.007 0.010 0.001
H -0.614 1.158 0.249 -0.008 -0.025 0.020
H 1.861 -0.286 1.366 0.006 0.000 0.000
H -0.531 1.122 2.664 0.008 -0.022 -0.004
H 0.865 0.257 3.514 0.001 -0.005 -0.010
H -0.290 -0.241 -1.762 0.011 0.008 -0.026
H 1.101 -1.020 -1.031 -0.060 -0.056 0.048
H -0.301 -2.037 0.699 -0.360 0.121 0.041
H -1.421 -2.554 -2.116 -0.012 0.024 -0.006
H -0.634 -4.816 -1.672 -0.069 -0.030 0.055
H -0.008 -4.286 -0.016 0.043 0.008 -0.007
H -2.763 -1.922 0.585 -1.395 -2.120 0.408
H -2.014 -0.378 1.028 -0.415 -2.435 -2.265

Bond to hydrogen, length, relaxed length, force on H away from its neighbour:
C1–H13 1.081 1.081 -0.019
C1–H14 1.082 1.082 0.010
C2–H15 1.083 1.083 0.018
C3–H16 1.096 1.096 -0.007
C3–H17 1.092 1.092 -0.002
C4–H18 1.094 1.094 -0.001
C5–H19 1.088 1.088 0.005
C6–H20 1.084 1.084 -0.018
C6–H21 1.081 1.081 -0.007
C7–H22 1.091 1.091 0.021
C7–H23 1.094 1.094 -0.040
C8–H24 1.096 1.096 -0.163
C9–H25 1.086 1.086 0.016
C10–H26 1.081 1.081 -0.007
C10–H27 1.082 1.082 0.012
C11–H28 1.026 1.086 2.268
C11–H29 1.412 1.085 -3.342

C=CC(C=C)O/C=C/C1CC1

Energy above the relaxed shape: 6.826 eV

25
positions, forces
C 0.672 0.742 3.792 -6.643 0.790 3.129
C 1.380 0.469 2.876 9.620 -4.004 -11.513
C 1.027 -0.063 1.418 -1.876 2.681 -1.852
C 1.428 -1.455 1.094 7.455 4.915 -4.829
C 2.646 -1.538 0.278 -8.572 -10.786 7.049
O -0.385 -0.020 1.170 -0.007 0.086 9.484
C -1.184 0.129 0.241 9.035 -2.402 -10.942
C -0.471 -0.176 -1.058 -5.895 1.855 0.370
C -1.354 -0.177 -2.382 2.407 0.043 0.926
C -2.665 0.582 -2.475 2.457 0.376 2.326
C -1.384 1.043 -3.286 -0.785 1.888 4.888
H -0.336 0.701 3.666 -2.902 -0.300 -0.486
H 0.909 1.092 4.645 2.271 2.227 5.849
H 2.556 0.453 2.796 -2.186 0.354 0.925
H 1.308 0.726 0.598 0.836 -1.351 1.560
H 1.077 -2.128 1.723 -1.531 -3.657 2.081
H 2.986 -2.670 0.152 -0.484 2.528 0.193
H 3.181 -0.932 -0.161 4.542 6.757 -4.227
H -2.150 0.188 0.188 -5.442 0.495 1.162
H 0.588 -0.269 -1.189 0.235 -0.178 0.334
H -1.256 -1.139 -2.917 -0.368 0.581 0.253
H -2.907 1.035 -1.447 0.076 -0.230 -2.218
H -3.362 -0.064 -2.902 -1.483 -0.200 -0.898
H -1.451 1.012 -4.298 -0.061 -0.389 -2.682
H -0.947 2.034 -2.852 -0.696 -2.079 -0.882

Bond to hydrogen, length, relaxed length, force on H away from its neighbour:
C1–H12 1.017 1.079 2.950
C1–H13 0.952 1.080 6.625
C2–H14 1.179 1.083 -2.248
C3–H15 1.172 1.097 -1.800
C4–H16 0.986 1.084 4.370
C5–H17 1.189 1.080 -2.566
C5–H18 0.920 1.083 9.110
C7–H19 0.969 1.080 5.390
C8–H20 1.071 1.080 0.207
C9–H21 1.105 1.081 -0.661
C10–H22 1.149 1.078 -2.091
C10–H23 1.042 1.079 1.484
C11–H24 1.015 1.079 2.691
C11–H25 1.167 1.079 -2.355

CC(=O)O/C=C\[C@H]1C[C@H]1CF

Energy above the relaxed shape: 8.397 eV

22
positions, forces
C 0.004 -1.886 -2.744 7.183 17.363 10.183
C -1.063 -1.374 -1.729 13.949 6.598 -6.811
O -1.831 -2.100 -1.577 -14.328 -10.214 4.705
O -0.868 -0.151 -1.205 1.863 -2.467 -4.120
C -1.738 0.089 -0.318 7.646 9.405 6.814
C -1.147 1.162 0.539 -13.734 -6.326 0.669
C 0.025 1.693 0.591 10.230 2.095 2.831
C 0.752 2.130 1.918 -2.485 -6.381 -0.800
C 1.367 0.686 1.114 -0.958 9.605 -1.963
C 1.153 -0.553 1.627 -9.104 -1.417 -3.642
F 1.097 -1.479 0.516 0.043 0.053 0.590
H 0.177 -1.078 -3.446 0.272 0.194 -0.300
H 0.956 -1.890 -2.101 -1.146 -0.706 -1.275
H -0.250 -2.568 -3.166 -5.205 -14.662 -8.014
H -2.665 -0.094 -0.237 -6.543 -2.163 -0.059
H -2.002 1.416 1.329 2.010 -0.142 -1.315
H 0.350 2.317 -0.191 0.570 0.382 -1.276
H 1.424 2.925 1.978 0.681 1.062 0.142
H 0.190 1.662 2.823 1.149 1.660 -1.311
H 2.228 1.033 0.514 -0.393 -0.954 0.558
H 0.090 -0.648 2.156 2.032 0.336 -1.123
H 1.772 -0.906 2.215 6.266 -3.322 5.518

Bond to hydrogen, length, relaxed length, force on H away from its neighbour:
C1–H12 1.084 1.087 0.382
C1–H13 1.149 1.089 -1.661
C1–H14 0.841 1.084 17.478
C5–H15 0.948 1.079 6.808
C6–H16 1.191 1.083 -2.345
C7–H17 1.052 1.082 1.351
C8–H18 1.043 1.078 1.257
C8–H19 1.164 1.082 -2.242
C9–H20 1.105 1.082 -0.909
C10–H21 1.191 1.089 -2.339
C10–H22 0.924 1.089 8.980